Table cut from calcium oxide, Ca12O12, computed

Root-mean-square spreads of the atoms along three axes (Å): as cut 3.4 × 2.6 × 1.7, relaxed 2.6 × 2.0 × 1.3

Energy released: 21.7 eV, ±2%